Calculated conformers (isolated molecules, atoms numbered as in the SMILES, hydrogens last, ±0.1 kcal/mol):

C=C(C)c1ccc(CCO)o1

conformer  shape                                                                       ΔE (kcal/mol)
1          C1-C2-C4-C5 -179°; C6-C7-C8-C9 103°; C7-C8-C9-O10 -63°; C8-C9-O10-H23 55°   0.00
2          C1-C2-C4-C5 178°; C6-C7-C8-C9 117°; C7-C8-C9-O10 70°; C8-C9-O10-H23 -54°    0.14
3          C1-C2-C4-C5 180°; C6-C7-C8-C9 112°; C7-C8-C9-O10 179°; C8-C9-O10-H23 -178°  1.30
4          C1-C2-C4-C5 1°; C6-C7-C8-C9 103°; C7-C8-C9-O10 -63°; C8-C9-O10-H23 54°      1.68

C=C(C)c1ccc(CN)o1

conformer  shape                                                  ΔE (kcal/mol)
1          C1-C2-C4-C5 179°; C6-C7-C8-N9 112°; C7-C8-N9-H20 -56°  0.00
2          C1-C2-C4-C5 179°; C6-C7-C8-N9 -15°; C7-C8-N9-H20 173°  1.01
3          C1-C2-C4-C5 179°; C6-C7-C8-N9 114°; C7-C8-N9-H20 173°  1.29
4          C1-C2-C4-C5 -1°; C6-C7-C8-N9 113°; C7-C8-N9-H20 -56°   1.70
5          C1-C2-C4-C5 11°; C6-C7-C8-N9 15°; C7-C8-N9-H20 68°     2.73

C=C(C)c1ccc(S(C)(=O)=O)o1

conformer  shape                                 ΔE (kcal/mol)
1          C1-C2-C4-C5 -179°; C6-C7-S8-C9 -112°  0.00
2          C1-C2-C4-C5 11°; C6-C7-S8-C9 -112°    1.32
3          C1-C2-C4-C5 -8°; C6-C7-S8-C9 -113°    1.35